**Proton affinities, calculated (gas phase, 298.15 K, ±0.02 eV)**

CSC1CCN(O)C1:

ion formed	atom	proton affinity (eV)
CSC1CC[NH+](O)C1	N	9.516
C[SH+]C1CCN(O)C1	S	9.030

NCC([SiH3])CCO:

ion formed	atom	proton affinity (eV)
[NH3+]CC([SiH3])CCO	N	9.998

CCCCCC=O:

ion formed	atom	proton affinity (eV)
CCCCCC=[OH+]	O	8.210

CC(C)(C)C1COC(CO)C1:

ion formed	atom	proton affinity (eV)
CC(C)(C)C1C[OH+]C(CO)C1	O	9.017

CC(C)(CNN)C1(C=NO)CC1:

ion formed	atom	proton affinity (eV)
CC(C)(C[NH2+]N)C1(C=NO)CC1	N	10.006
CC(C)(CN[NH3+])C1(C=NO)CC1	N	9.822

CC(=O)Oc1nc2ccc(Br)cc2[nH]1:

ion formed	atom	proton affinity (eV)
CC(=O)Oc1[nH]c2cc(Br)ccc2[nH+]1	N	9.784
CC(=[OH+])Oc1nc2ccc(Br)cc2[nH]1	O	8.235

N#CC=C(O)CCO:

ion formed	atom	proton affinity (eV)
[NH+]#CC=C(O)CCO	N	8.934
N#CC=C(O)CC[OH2+]	O	8.309

CN(C)c1ncc(C2CC2)cn1:

ion formed	atom	proton affinity (eV)
CN(C)c1ncc(C2CC2)c[nH+]1	N	9.966
C[NH+](C)c1ncc(C2CC2)cn1	N	9.707

COc1nccn1C(=O)NC1CNCCc2ccccc21:

ion formed	atom	proton affinity (eV)
COc1nccn1C(=O)NC1C[NH2+]CCc2ccccc21	N	10.223
COc1[nH+]ccn1C(=O)NC1CNCCc2ccccc21	N	10.058
COc1nccn1C(=[OH+])NC1CNCCc2ccccc21	O	9.680

C#CCC=Cc1cccc(C=O)c1:

ion formed	atom	proton affinity (eV)
C#CCC=Cc1cccc(C=[OH+])c1	O	8.784